# Deprotonation enthalpies (calculated, isolated molecules, 298.15 K, ±0.02 eV)

## CN(C)C1CCCC1=O

ion formed          atom  deprotonation enthalpy (eV)
CN(C)C1CC[CH-]C1=O  C     15.718
CN(C)[C-]1CCCC1=O   C     15.744

## COCNS(=O)(=O)c1cccc(C(C)=O)c1

ion formed                          atom  deprotonation enthalpy (eV)
COC[N-]S(=O)(=O)c1cccc(C(C)=O)c1    N     14.521
[CH2-]C(=O)c1cccc(S(=O)(=O)NCOC)c1  C     15.267

## CS(=O)(=O)N1CC(Br)CC1=O

ion formed                    atom  deprotonation enthalpy (eV)
[CH2-]S(=O)(=O)N1CC(Br)CC1=O  C     15.365

## CC(=O)OCC(CN)c1ccc(C#N)cc1

ion formed                       atom  deprotonation enthalpy (eV)
[CH2-]C(=O)OCC(CN)c1ccc(C#N)cc1  C     15.430
CC(=O)OCC(C[NH-])c1ccc(C#N)cc1   N     16.345